Calculated enthalpies of homolysis (gas phase, 298.15 K, some bonds left out, machine-learned potential, ±1.7 kJ/mol):

CBC(=O)O:

| bond | radicals formed | enthalpy of homolysis (kJ/mol) |
| --- | --- | --- |
| C-B | [CH3] + [BH]C(=O)O | 435.4 |
| C-B | [BH]C + O=[C]O | 418.7 |
| C-O | CB[C]=O + [OH] | 340.6 |
| C-H | [CH2]BC(=O)O + [H] | 397.4 |
| B-H | C[B]C(=O)O + [H] | 426.5 |

CBC(C)(C)C:

| bond | radicals formed | enthalpy of homolysis (kJ/mol) |
| --- | --- | --- |
| C-B | [CH3] + [BH]C(C)(C)C | 438.1 |
| C-B | [BH]C + C[C](C)C | 398.4 |
| C-C | CB[C](C)C + [CH3] | 307.3 |
| C-H | [CH2]BC(C)(C)C + [H] | 398.9 |

CBC(C)=O:

| bond | radicals formed | enthalpy of homolysis (kJ/mol) |
| --- | --- | --- |
| C-B | [BH]C + C[C]=O | 371.3 |
| C-C | CB[C]=O + [CH3] | 228.0 |
| C-H | [CH2]BC(C)=O + [H] | 395.5 |
| C-H | [CH2]C(=O)BC + [H] | 399.7 |

CBC(C)C:

| bond | radicals formed | enthalpy of homolysis (kJ/mol) |
| --- | --- | --- |
| C-B | [CH3] + [BH]C(C)C | 436.9 |
| C-B | [BH]C + C[CH]C | 407.7 |
| C-C | CB[CH]C + [CH3] | 319.1 |
| C-H | [CH2]BC(C)C + [H] | 399.3 |
| B-H | C[B]C(C)C + [H] | 434.0 |
| C-H | CB[C](C)C + [H] | 352.2 |

CBC1CCC1:

| bond | radicals formed | enthalpy of homolysis (kJ/mol) |
| --- | --- | --- |
| C-B | [CH3] + [BH]C1CCC1 | 435.6 |
| C-B | [BH]C + [CH]1CCC1 | 421.9 |
| C-H | [CH2]BC1CCC1 + [H] | 399.4 |
| B-H | C[B]C1CCC1 + [H] | 433.0 |
| C-H | CB[C]1CCC1 + [H] | 360.3 |
| C-H | CBC1[CH]CC1 + [H] | 392.5 |
| C-H | CBC1C[CH]C1 + [H] | 414.4 |

CBC1CO1:

| bond | radicals formed | enthalpy of homolysis (kJ/mol) |
| --- | --- | --- |
| C-B | [CH3] + [BH]C1CO1 | 443.0 |
| C-B | [BH]C + [CH]1CO1 | 452.2 |
| C-H | [CH2]BC1CO1 + [H] | 398.7 |
| B-H | C[B]C1CO1 + [H] | 436.0 |
| C-H | CB[C]1CO1 + [H] | 359.8 |
| C-H | CBC1[CH]O1 + [H] | 429.2 |